Reaction enthalpies from bond strengths (calculated, isolated molecules, 298.15 K, bond dissociation enthalpies in kcal/mol, machine-learned potential, ±0.6 kcal/mol):

CC(C)c1ccc2cccc(C=O)c2c1 + chloromethane (CCl) -> acetaldehyde (CC=O) + CC(C)c1ccc2cccc(Cl)c2c1; broken C-C in CC(C)c1ccc2cccc(C=O)c2c1 98.6, C-Cl in chloromethane (CCl) 83.6; formed C-C in acetaldehyde (CC=O) 84.4, C-Cl in CC(C)c1ccc2cccc(Cl)c2c1 97.3; ΔH 182.2 - 181.7 = 0.5 kcal/mol